Effects of one substituent (computed, isolated molecules, 298.15 K, machine-learned potential, ±0.6 kcal/mol)

Bond dissociation enthalpy

substituent      molecule                   product                            bond dissociation enthalpy (kcal/mol)
silyl            [SiH3]C=C=Cc1ccncc1        [SiH3][C]=C=Cc1ccncc1 + [H]        78.5
4-methoxyphenyl  COc1ccc(C=C=Cc2ccncc2)cc1  COc1ccc([C]=C=Cc2ccncc2)cc1 + [H]  80.8
methyl           CC=C=Cc1ccncc1             C[C]=C=Cc1ccncc1 + [H]             81.7
2-oxopropyl      CC(=O)CC=C=Cc1ccncc1       CC(=O)C[C]=C=Cc1ccncc1 + [H]       83.2
H                C=C=Cc1ccncc1              [CH]=C=Cc1ccncc1 + [H]             85.0
carboxy          O=C(O)C=C=Cc1ccncc1        O=C(O)[C]=C=Cc1ccncc1 + [H]        87.7
bromo            BrC=C=Cc1ccncc1            Br[C]=C=Cc1ccncc1 + [H]            89.1
fluoro           FC=C=Cc1ccncc1             F[C]=C=Cc1ccncc1 + [H]             97.3

substituent      molecule                             product                                      bond dissociation enthalpy (kcal/mol)
vinyl            C=CC(NC(=O)c1ccccc1)C(C)=O           C=CC([N]C(=O)c1ccccc1)C(C)=O + [H]           105.9
tert-butyl       CC(=O)C(NC(=O)c1ccccc1)C(C)(C)C      CC(=O)C([N]C(=O)c1ccccc1)C(C)(C)C + [H]      106.1
mercapto         CC(=O)C(S)NC(=O)c1ccccc1             CC(=O)C(S)[N]C(=O)c1ccccc1 + [H]             107.5
ethynyl          C#CC(NC(=O)c1ccccc1)C(C)=O           C#CC([N]C(=O)c1ccccc1)C(C)=O + [H]           107.9
cyclopropyl      CC(=O)C(NC(=O)c1ccccc1)C1CC1         CC(=O)C([N]C(=O)c1ccccc1)C1CC1 + [H]         107.9
cyano            CC(=O)C(C#N)NC(=O)c1ccccc1           CC(=O)C(C#N)[N]C(=O)c1ccccc1 + [H]           108.0
acetamido        CC(=O)NC(NC(=O)c1ccccc1)C(C)=O       CC(=O)NC([N]C(=O)c1ccccc1)C(C)=O + [H]       108.0
ethyl            CCC(NC(=O)c1ccccc1)C(C)=O            CCC([N]C(=O)c1ccccc1)C(C)=O + [H]            108.1
methyl           CC(=O)C(C)NC(=O)c1ccccc1             CC(=O)C(C)[N]C(=O)c1ccccc1 + [H]             108.1
isopropyl        CC(=O)C(NC(=O)c1ccccc1)C(C)C         CC(=O)C([N]C(=O)c1ccccc1)C(C)C + [H]         108.1
H                CC(=O)CNC(=O)c1ccccc1                CC(=O)C[N]C(=O)c1ccccc1 + [H]                108.3
dimethylamino    CC(=O)C(NC(=O)c1ccccc1)N(C)C         CC(=O)C([N]C(=O)c1ccccc1)N(C)C + [H]         108.3
fluoro           CC(=O)C(F)NC(=O)c1ccccc1             CC(=O)C(F)[N]C(=O)c1ccccc1 + [H]             108.4
trifluoromethyl  CC(=O)C(NC(=O)c1ccccc1)C(F)(F)F      CC(=O)C([N]C(=O)c1ccccc1)C(F)(F)F + [H]      108.5
methylthio       CSC(NC(=O)c1ccccc1)C(C)=O            CSC([N]C(=O)c1ccccc1)C(C)=O + [H]            108.6
hydroxymethyl    CC(=O)C(CO)NC(=O)c1ccccc1            CC(=O)C(CO)[N]C(=O)c1ccccc1 + [H]            108.6
hydroxy          CC(=O)C(O)NC(=O)c1ccccc1             CC(=O)C(O)[N]C(=O)c1ccccc1 + [H]             108.7
acetoxy          CC(=O)OC(NC(=O)c1ccccc1)C(C)=O       CC(=O)OC([N]C(=O)c1ccccc1)C(C)=O + [H]       108.9
acetyl           CC(=O)C(NC(=O)c1ccccc1)C(C)=O        CC(=O)C([N]C(=O)c1ccccc1)C(C)=O + [H]        109.2
aminomethyl      CC(=O)C(CN)NC(=O)c1ccccc1            CC(=O)C(CN)[N]C(=O)c1ccccc1 + [H]            109.2
bromo            CC(=O)C(Br)NC(=O)c1ccccc1            CC(=O)C(Br)[N]C(=O)c1ccccc1 + [H]            109.4
methylsulfonyl   CC(=O)C(NC(=O)c1ccccc1)S(C)(=O)=O    CC(=O)C([N]C(=O)c1ccccc1)S(C)(=O)=O + [H]    109.4
amino            CC(=O)C(N)NC(=O)c1ccccc1             CC(=O)C(N)[N]C(=O)c1ccccc1 + [H]             109.7
chloro           CC(=O)C(Cl)NC(=O)c1ccccc1            CC(=O)C(Cl)[N]C(=O)c1ccccc1 + [H]            110.2
formyl           CC(=O)C(C=O)NC(=O)c1ccccc1           CC(=O)C(C=O)[N]C(=O)c1ccccc1 + [H]           110.3
methoxy          COC(NC(=O)c1ccccc1)C(C)=O            COC([N]C(=O)c1ccccc1)C(C)=O + [H]            110.4
carbamoyl        CC(=O)C(NC(=O)c1ccccc1)C(N)=O        CC(=O)C([N]C(=O)c1ccccc1)C(N)=O + [H]        110.7
carboxy          CC(=O)C(NC(=O)c1ccccc1)C(=O)O        CC(=O)C([N]C(=O)c1ccccc1)C(=O)O + [H]        110.9
nitro            CC(=O)C(NC(=O)c1ccccc1)[N+](=O)[O-]  CC(=O)C([N]C(=O)c1ccccc1)[N+](=O)[O-] + [H]  110.9
methoxycarbonyl  COC(=O)C(NC(=O)c1ccccc1)C(C)=O       COC(=O)C([N]C(=O)c1ccccc1)C(C)=O + [H]       111.0

Hydrogenation of the C=O bond with [H][H]

substituent      molecule              product              reaction enthalpy (kcal/mol)
nitro            NCC(=O)C[N+](=O)[O-]  NCC(O)C[N+](=O)[O-]  -20.9
chloro           NCC(=O)CCl            NCC(O)CCl            -19.7
cyano            N#CCC(=O)CN           N#CCC(O)CN           -19.5
bromo            NCC(=O)CBr            NCC(O)CBr            -19.1
carboxy          NCC(=O)CC(=O)O        NCC(O)CC(=O)O        -18.9
methoxycarbonyl  COC(=O)CC(=O)CN       COC(=O)CC(O)CN       -18.8
trifluoromethyl  NCC(=O)CC(F)(F)F      NCC(O)CC(F)(F)F      -18.8
fluoro           NCC(=O)CF             NCC(O)CF             -18.2
ethynyl          C#CCC(=O)CN           C#CCC(O)CN           -18.0
methylsulfonyl   CS(=O)(=O)CC(=O)CN    CS(=O)(=O)CC(O)CN    -17.9
dimethylamino    CN(C)CC(=O)CN         CN(C)CC(O)CN         -17.5
methoxy          COCC(=O)CN            COCC(O)CN            -17.5
propynyl         CC#CCC(=O)CN          CC#CCC(O)CN          -17.4
carbamoyl        NCC(=O)CC(N)=O        NCC(O)CC(N)=O        -17.3
acetoxy          CC(=O)OCC(=O)CN       CC(=O)OCC(O)CN       -16.9
hydroxy          NCC(=O)CO             NCC(O)CO             -16.8
mercapto         NCC(=O)CS             NCC(O)CS             -16.7
cyclopropyl      NCC(=O)CC1CC1         NCC(O)CC1CC1         -16.6
amino            NCC(=O)CN             NCC(O)CN             -16.5
phenyl           NCC(=O)Cc1ccccc1      NCC(O)Cc1ccccc1      -16.4
vinyl            C=CCC(=O)CN           C=CCC(O)CN           -16.3
hydroxymethyl    NCC(=O)CCO            NCC(O)CCO            -16.0
benzyl           NCC(=O)CCc1ccccc1     NCC(O)CCc1ccccc1     -15.9
aminomethyl      NCCC(=O)CN            NCCC(O)CN            -15.8
H                CC(=O)CN              CC(O)CN              -15.7
ethyl            CCCC(=O)CN            CCCC(O)CN            -15.6
methyl           CCC(=O)CN             CCC(O)CN             -15.6
methylthio       CSCC(=O)CN            CSCC(O)CN            -15.4
isopropyl        CC(C)CC(=O)CN         CC(C)CC(O)CN         -15.4
tert-butyl       CC(C)(C)CC(=O)CN      CC(C)(C)CC(O)CN      -15.0